Distorted molecules, computed positions (Å) and forces (eV/Å, ±0.009). Atoms in the order of the SMILES, hydrogens last

**CN(C)OC(=O)CC(=O)O**

Energy above the relaxed shape: 0.818 eV

19
positions, forces
C 1.150 -1.834 -1.702 0.380 0.478 0.693
N -0.006 -1.125 -1.178 -0.768 0.623 0.024
C -0.914 -2.035 -0.492 0.058 0.212 0.241
O 0.488 -0.148 -0.113 6.588 -9.584 -2.607
C -0.160 0.806 0.121 -4.640 6.783 1.673
O -1.260 1.020 -0.329 -1.562 0.940 -0.231
C 0.584 1.725 1.054 -0.078 0.578 0.297
C -0.267 2.625 1.944 -0.004 0.001 -0.090
O 0.186 3.084 2.955 0.025 0.032 0.094
O -1.497 2.910 1.521 0.045 0.048 0.083
H 1.839 -1.119 -2.140 0.027 -0.011 -0.032
H 0.786 -2.497 -2.483 -0.132 0.073 0.045
H 1.662 -2.422 -0.934 0.033 -0.023 -0.055
H -0.407 -2.598 0.298 -0.021 -0.040 0.013
H -1.744 -1.469 -0.080 0.007 -0.006 -0.028
H -1.299 -2.725 -1.240 0.056 0.031 -0.033
H 1.270 1.168 1.682 -0.008 0.006 0.021
H 1.188 2.385 0.426 -0.019 -0.006 0.014
H -1.686 2.379 0.722 0.016 -0.134 -0.122

Bond to hydrogen, length, relaxed length, force on H away from its neighbour:
C1–H11 1.085 1.085 0.023
C1–H12 1.087 1.087 -0.033
C1–H13 1.094 1.094 -0.011
C3–H14 1.095 1.095 0.020
C3–H15 1.086 1.086 -0.019
C3–H16 1.088 1.088 -0.017
C7–H17 1.084 1.084 0.004
C7–H18 1.093 1.093 -0.022
O10–H19 0.978 0.978 0.169

**CS(=O)(=O)[C@@H]1OCOO1**

Energy above the relaxed shape: 0.294 eV

15
positions, forces
C -0.107 -1.665 -0.805 -0.825 -1.518 2.421
S 0.815 -1.162 0.653 1.790 -0.898 -1.977
O 2.227 -1.361 0.351 -1.287 0.359 0.463
O 0.243 -1.757 1.811 -0.356 0.069 0.453
C 0.589 0.632 0.730 0.445 0.253 0.748
O -0.747 0.934 0.909 -0.495 -0.224 0.860
C -1.084 1.771 -0.147 -1.932 -2.865 -1.827
O -0.224 1.374 -1.194 -0.172 0.267 0.363
O 0.989 1.336 -0.397 0.866 -0.100 -0.503
H 0.048 -2.766 -0.851 -0.112 0.729 0.111
H 0.268 -1.217 -1.660 0.607 1.025 -1.463
H -1.160 -1.450 -0.579 0.319 -0.047 -0.375
H 1.252 0.945 1.559 -0.299 -0.037 -0.279
H -0.983 2.754 0.087 0.633 2.931 0.718
H -2.127 1.558 -0.486 0.817 0.055 0.287

Bond to hydrogen, length, relaxed length, force on H away from its neighbour:
C1–H10 1.113 1.088 -0.741
C1–H11 1.036 1.085 1.871
C1–H12 1.098 1.085 -0.392
C5–H13 1.107 1.092 -0.399
C7–H14 1.016 1.090 3.066
C7–H15 1.117 1.086 -0.860

**CC(=O)CCC(=O)O[C@@H](C)Cc1cccs1**

Energy above the relaxed shape: 5.741 eV

32
positions, forces
C 2.552 -0.999 2.270 5.019 1.037 8.294
C 1.274 -1.360 2.020 -4.306 -6.475 -2.598
O 0.254 -1.230 2.610 -1.217 1.567 1.235
C 1.202 -2.599 0.860 -0.059 7.432 -0.095
C 0.135 -2.357 -0.079 -3.640 5.164 2.415
C 0.246 -1.064 -0.871 -0.013 2.810 -0.291
O 1.220 -0.318 -0.983 -1.827 -2.138 0.263
O -1.038 -0.676 -1.386 1.391 -3.105 1.784
C -1.183 0.456 -2.126 4.599 2.292 -2.226
C -1.825 0.161 -3.451 -5.455 9.176 3.251
C -1.843 1.569 -1.345 4.152 2.593 -2.921
C -1.034 1.988 -0.191 2.188 0.374 3.630
C -1.088 1.373 1.092 1.328 1.211 -0.369
C -0.069 1.826 2.077 -0.458 0.281 -0.921
C 0.722 2.739 1.451 1.034 1.358 0.412
S 0.337 3.222 -0.121 -2.083 -2.035 -1.006
H 3.339 -1.773 2.460 -1.143 0.111 -0.859
H 2.729 -0.349 3.325 -1.099 -1.536 -2.423
H 2.879 -0.337 1.634 1.991 3.238 -4.028
H 1.060 -3.461 1.249 -0.301 -5.562 3.156
H 2.070 -2.440 0.371 3.159 -0.430 -1.598
H -0.928 -2.272 0.441 2.092 0.168 -0.543
H -0.098 -3.060 -0.710 -0.592 -4.222 -3.636
H -0.011 0.814 -2.424 -2.972 -0.499 1.001
H -1.442 -0.542 -3.923 3.688 -6.065 -4.521
H -2.864 -0.041 -3.228 -0.465 -0.624 -0.097
H -2.008 1.223 -4.089 1.158 -2.922 1.447
H -1.885 2.409 -2.128 -0.662 -0.959 1.419
H -2.680 1.318 -0.874 -4.250 -1.211 0.858
H -1.741 0.567 1.364 -0.448 -0.152 -0.237
H 0.087 1.625 3.172 -0.561 -0.308 -1.518
H 1.546 3.374 1.782 -0.247 -0.569 0.721

Bond to hydrogen, length, relaxed length, force on H away from its neighbour:
C1–H17 1.120 1.090 -1.026
C1–H18 1.252 1.085 -2.995
C1–H19 0.975 1.092 5.497
C4–H20 0.956 1.093 6.342
C4–H21 1.009 1.088 3.425
C5–H22 1.186 1.089 -2.100
C5–H23 0.973 1.090 5.550
C9–H24 1.261 1.089 -3.140
C10–H25 0.929 1.087 8.404
C10–H26 1.082 1.089 0.543
C10–H27 1.252 1.089 -3.384
C11–H28 1.149 1.092 -1.644
C11–H29 0.993 1.092 4.297
C13–H30 1.072 1.080 0.327
C14–H31 1.124 1.079 -1.501
C15–H32 1.092 1.076 -0.299